Relaxed molecules, calculated positions (Å). Atoms in the order of the SMILES, hydrogens last

**OB(O)CO/C=C\[C@@H]1CO1**

O1: at (-0.111, 1.811, 2.408)
B2: at (-1.070, 0.875, 2.622)
O3: at (-1.770, 0.854, 3.784)
C4: at (-1.400, -0.214, 1.525)
O5: at (-0.516, -0.008, 0.416)
C6: at (-0.746, -0.819, -0.652)
C7: at (0.141, -0.972, -1.637)
C8: at (1.465, -0.337, -1.660)
C9: at (2.101, 0.045, -2.925)
O10: at (2.524, -1.126, -2.230)
H11: at (0.287, 1.687, 1.541)
H12: at (-1.498, 1.555, 4.380)
H13: at (-2.440, -0.125, 1.193)
H14: at (-1.274, -1.226, 1.921)
H15: at (-1.710, -1.313, -0.663)
H16: at (-0.128, -1.605, -2.469)
H17: at (1.755, 0.200, -0.767)
H18: at (2.817, 0.856, -2.938)
H19: at (1.572, -0.140, -3.851)

Double bond: C6=C7

C6=C7 Z: O5 and C8 on the same side

**C#CCc1cccnc1CC**

C1: at (-0.452, -2.395, -3.094)
C2: at (-0.679, -1.552, -2.263)
C3: at (-0.950, -0.529, -1.256)
C4: at (-0.045, -0.592, -0.042)
C5: at (0.846, -1.637, 0.159)
C6: at (1.642, -1.646, 1.296)
C7: at (1.514, -0.598, 2.195)
N8: at (0.665, 0.415, 2.022)
C9: at (-0.105, 0.422, 0.928)
C10: at (-0.998, 1.622, 0.777)
C11: at (-0.267, 2.766, 0.074)
H12: at (-0.260, -3.131, -3.833)
H13: at (-1.990, -0.624, -0.938)
H14: at (-0.866, 0.451, -1.728)
H15: at (0.913, -2.430, -0.573)
H16: at (2.345, -2.445, 1.481)
H17: at (2.117, -0.564, 3.093)
H18: at (-1.906, 1.366, 0.230)
H19: at (-1.292, 1.939, 1.776)
H20: at (-0.908, 3.642, -0.017)
H21: at (0.054, 2.476, -0.927)
H22: at (0.619, 3.044, 0.641)

Triple bond: C1#C2
Aromatic bonds: C4:C5, C4:C9, C5:C6, C6:C7, C7:N8, N8:C9

**COC(=O)c1cc(C(=O)OC)[nH]n1**

C1: at (2.107, 2.318, 3.559)
O2: at (1.603, 2.099, 2.236)
C3: at (1.036, 0.905, 2.061)
O4: at (0.943, 0.061, 2.920)
C5: at (0.523, 0.706, 0.692)
C6: at (-0.120, -0.455, 0.229)
C7: at (-0.411, -0.173, -1.086)
C8: at (-1.068, -0.906, -2.173)
O9: at (-1.220, -0.443, -3.279)
O10: at (-1.469, -2.118, -1.791)
C11: at (-2.120, -2.875, -2.820)
N12: at (0.051, 1.080, -1.322)
N13: at (0.623, 1.638, -0.263)
H14: at (1.301, 2.250, 4.284)
H15: at (2.530, 3.316, 3.544)
H16: at (2.866, 1.579, 3.800)
H17: at (-0.331, -1.354, 0.778)
H18: at (-2.382, -3.820, -2.360)
H19: at (-3.009, -2.353, -3.162)
H20: at (-1.446, -3.026, -3.658)
H21: at (-0.009, 1.574, -2.195)

Double bonds: C3=O4, C8=O9
Aromatic bonds: C5:C6, C5:N13, C6:C7, C7:N12, N12:N13

**C=C[C@@H](CO)C[C@@H](C=C)COC**

C1: at (-1.587, -2.856, -0.667)
C2: at (-1.093, -1.753, -1.232)
C3: at (0.334, -1.308, -1.126)
C4: at (1.040, -1.562, -2.456)
O5: at (1.087, -2.933, -2.796)
C6: at (0.431, 0.175, -0.763)
C7: at (-0.158, 0.526, 0.599)
C8: at (0.626, 0.011, 1.775)
C9: at (1.855, -0.505, 1.746)
C10: at (-0.311, 2.038, 0.714)
O11: at (-0.973, 2.347, 1.918)
C12: at (-1.088, 3.738, 2.102)
H13: at (-0.967, -3.488, -0.044)
H14: at (-2.619, -3.146, -0.802)
H15: at (-1.744, -1.136, -1.848)
H16: at (0.830, -1.912, -0.366)
H17: at (0.550, -0.980, -3.246)
H18: at (2.076, -1.230, -2.394)
H19: at (0.200, -3.286, -2.687)
H20: at (1.476, 0.494, -0.810)
H21: at (-0.097, 0.751, -1.531)
H22: at (-1.167, 0.107, 0.662)
H23: at (0.129, 0.118, 2.732)
H24: at (2.410, -0.635, 0.827)
H25: at (2.342, -0.817, 2.658)
H26: at (-0.888, 2.421, -0.138)
H27: at (0.679, 2.514, 0.694)
H28: at (-0.102, 4.209, 2.162)
H29: at (-1.620, 3.901, 3.034)
H30: at (-1.647, 4.201, 1.282)

Double bonds: C1=C2, C8=C9

C3 [C@@H]: H16, C4, C6 clockwise seen from C2
C7 [C@@H]: H22, C8, C10 clockwise seen from C6